Conformers (calculated, gas phase, atoms numbered as in the SMILES, hydrogens last, ±0.4 kJ/mol)

C=C[C@@H](CO)O/C=C/Cc1ccccc1

conformer: shape, ΔE (kJ/mol)
- 1: C1-C2-C3-C4 103°; C2-C3-C4-O5 180°; C3-C4-O5-H22 -53°; C2-C3-O6-C7 74°; C3-O6-C7-C8 1°, 0.00
- 2: C1-C2-C3-C4 103°; C2-C3-C4-O5 180°; C3-C4-O5-H22 -54°; C2-C3-O6-C7 77°; C3-O6-C7-C8 -3°, 0.10
- 3: C1-C2-C3-C4 102°; C2-C3-C4-O5 180°; C3-C4-O5-H22 -53°; C2-C3-O6-C7 77°; C3-O6-C7-C8 -1°, 1.40
- 4: C1-C2-C3-C4 128°; C2-C3-C4-O5 61°; C3-C4-O5-H22 55°; C2-C3-O6-C7 67°; C3-O6-C7-C8 -173°, 5.05
- 5: C1-C2-C3-C4 -125°; C2-C3-C4-O5 62°; C3-C4-O5-H22 45°; C2-C3-O6-C7 163°; C3-O6-C7-C8 154°, 10.41

C=C[C@@H](CO)O/C=C\Cc1ccccc1

- 1: C1-C2-C3-C4 118°; C2-C3-C4-O5 -177°; C3-C4-O5-H22 -60°; C2-C3-O6-C7 76°; C3-O6-C7-C8 165°, 0.00
- 2: C1-C2-C3-C4 121°; C2-C3-C4-O5 56°; C3-C4-O5-H22 56°; C2-C3-O6-C7 60°; C3-O6-C7-C8 -162°, 1.92
- 3: C1-C2-C3-C4 115°; C2-C3-C4-O5 179°; C3-C4-O5-H22 -52°; C2-C3-O6-C7 72°; C3-O6-C7-C8 178°, 3.44
- 4: C1-C2-C3-C4 127°; C2-C3-C4-O5 60°; C3-C4-O5-H22 57°; C2-C3-O6-C7 71°; C3-O6-C7-C8 -151°, 6.51

CCCN(C=O)CN(C)C

- 1: C1-C2-C3-N4 -180°; C2-C3-N4-C5 -88°; C3-N4-C5-O6 0°; C3-N4-C7-N8 68°; N4-C7-N8-C9 -169°, 0.00
- 2: C1-C2-C3-N4 62°; C2-C3-N4-C5 81°; C3-N4-C5-O6 -2°; C3-N4-C7-N8 -65°; N4-C7-N8-C9 -67°, 1.25
- 3: C1-C2-C3-N4 -65°; C2-C3-N4-C5 97°; C3-N4-C5-O6 -3°; C3-N4-C7-N8 70°; N4-C7-N8-C9 -169°, 2.09
- 4: C1-C2-C3-N4 -180°; C2-C3-N4-C5 83°; C3-N4-C5-O6 5°; C3-N4-C7-N8 -94°; N4-C7-N8-C9 62°, 4.63